Bond dissociation enthalpies (computed, gas phase, 298.15 K, some bonds left out, ±0.02 eV)

**CC(=O)C(=O)[N+](=O)[O-]**

bond	radicals formed	bond dissociation enthalpy (eV)
C-H	[CH2]C(=O)C(=O)[N+](=O)[O-] + hydrogen atom, [H]	4.132
C-C	methyl radical, [CH3] + O=[C]C(=O)[N+](=O)[O-]	3.466
C-N	CC(=O)[C]=O + O=[N+][O-]	1.936

**CC(=O)CC(=O)C(=O)Br**

bond	radicals formed	bond dissociation enthalpy (eV)
C-H	[CH2]C(=O)CC(=O)C(=O)Br + hydrogen atom, [H]	4.189
C-H	CC(=O)[CH]C(=O)C(=O)Br + hydrogen atom, [H]	3.993
C-C	methyl radical, [CH3] + O=[C]CC(=O)C(=O)Br	3.752
C-C	[CH2]C(C)=O + O=[C]C(=O)Br	3.371
C-C	acetyl radical, C[C]=O + [CH2]C(=O)C(=O)Br	3.276
C-Br	CC(=O)CC(=O)[C]=O + bromine atom, [Br]	2.776

**CC(=O)CC(=O)C(=O)C1CC1**

bond	radicals formed	bond dissociation enthalpy (eV)
C-H	CC(=O)CC(=O)C(=O)C1[CH]C1 + hydrogen atom, [H]	4.754
C-H	CC(=O)CC(=O)C(=O)[C]1CC1 + hydrogen atom, [H]	4.539
C-H	[CH2]C(=O)CC(=O)C(=O)C1CC1 + hydrogen atom, [H]	4.194
C-C	CC(=O)CC(=O)[C]=O + [CH]1CC1	4.138
C-H	CC(=O)[CH]C(=O)C(=O)C1CC1 + hydrogen atom, [H]	3.993
C-C	methyl radical, [CH3] + O=[C]CC(=O)C(=O)C1CC1	3.725
C-C	[CH2]C(C)=O + O=[C]C(=O)C1CC1	3.382
C-C	acetyl radical, C[C]=O + [CH2]C(=O)C(=O)C1CC1	3.301
C-C	CC(=O)C[C]=O + O=[C]C1CC1	3.286

**CC(=O)CC(=O)C(=O)CN**

bond	radicals formed	bond dissociation enthalpy (eV)
N-H	CC(=O)CC(=O)C(=O)C[NH] + hydrogen atom, [H]	4.373
C-H	[CH2]C(=O)CC(=O)C(=O)CN + hydrogen atom, [H]	4.187
C-H	CC(=O)[CH]C(=O)C(=O)CN + hydrogen atom, [H]	4.035
C-C	methyl radical, [CH3] + NCC(=O)C(=O)C[C]=O	3.742
C-N	[CH2]C(=O)C(=O)CC(C)=O + amino radical, [NH2]	3.435
C-C	[CH2]C(C)=O + NCC(=O)[C]=O	3.383
C-C	CC(=O)CC(=O)[C]=O + [CH2]N	3.321
C-C	acetyl radical, C[C]=O + [CH2]C(=O)C(=O)CN	3.310
C-C	CC(=O)C[C]=O + NC[C]=O	3.225
C-H	CC(=O)CC(=O)C(=O)[CH]N + hydrogen atom, [H]	3.103